**Calculated conformers (gas phase, atoms numbered as in the SMILES, hydrogens last, ±0.1 kcal/mol)**

C[C@H](CC#N)N=[N+]=[N-]

conformer: shape | ΔE (kcal/mol)
1: C1-C2-C3-C4 61°; C1-C2-N6-N7 -64° | 0.00
2: C1-C2-C3-C4 62°; C1-C2-N6-N7 55° | 0.48
3: C1-C2-C3-C4 175°; C1-C2-N6-N7 -72° | 0.84
4: C1-C2-C3-C4 -58°; C1-C2-N6-N7 35° | 0.87
5: C1-C2-C3-C4 176°; C1-C2-N6-N7 58° | 1.46

C(=C/[C@H]1C[C@H]2CCCCN[C@H]2O1)/c1ccccn1

1: C1-C2-C3-C4 94°; C2-C1-C13-C14 163° | 0.00
2: C1-C2-C3-C4 91°; C2-C1-C13-C14 167° | 1.30
3: C1-C2-C3-C4 87°; C2-C1-C13-C14 172° | 1.94
4: C1-C2-C3-C4 91°; C2-C1-C13-C14 165° | 1.96
5: C1-C2-C3-C4 -116°; C2-C1-C13-C14 -59° | 3.55

C(=C\[C@H]1C[C@H]2CCCCN[C@H]2O1)/c1ccccn1

1: C1-C2-C3-C4 122°; C2-C1-C13-C14 -177° | 0.00
2: C1-C2-C3-C4 -113°; C2-C1-C13-C14 -180° | 0.10
3: C1-C2-C3-C4 121°; C2-C1-C13-C14 -178° | 1.16
4: C1-C2-C3-C4 -123°; C2-C1-C13-C14 177° | 1.38
5: C1-C2-C3-C4 19°; C2-C1-C13-C14 179° | 1.51

C#Cc1ccc2c(SC)c[nH]c2c1

conformer: shape; ΔE (kcal/mol)
1: C6-C7-S8-C9 -76°; 0.00
2: C6-C7-S8-C9 179°; 1.55

O=[N+]([O-])[C@H]1C[C@H]2CCSCCC[C@@H]21

1: O1-N2-C4-C5 142°; 0.00
2: O1-N2-C4-C5 -162°; 0.93
3: O1-N2-C4-C5 -144°; 1.78
4: O1-N2-C4-C5 158°; 1.82

O=[N+]([O-])[C@H]1C[C@@H]2CCSCCC[C@@H]21

1: O1-N2-C4-C5 -48°; 0.00
2: O1-N2-C4-C5 -21°; 1.63
3: O1-N2-C4-C5 -41°; 2.55
4: O1-N2-C4-C5 -152°; 2.68
5: O1-N2-C4-C5 169°; 5.23